## Calculated conformers (isolated molecules, atoms numbered as in the SMILES, hydrogens last, machine-learned potential, ±0.4 kJ/mol)

### COC(=O)/C=C/CC(C)=O

| conformer | shape | energy above the lowest (kJ/mol) |
| --- | --- | --- |
| 1 | C1-O2-C3-O4 0°; O2-C3-C5-C6 180°; C5-C6-C7-C8 -114°; C6-C7-C8-C9 -48° | 0.00 |
| 2 | C1-O2-C3-O4 0°; O2-C3-C5-C6 -179°; C5-C6-C7-C8 116°; C6-C7-C8-C9 -80° | 0.31 |
| 3 | C1-O2-C3-O4 0°; O2-C3-C5-C6 -175°; C5-C6-C7-C8 -124°; C6-C7-C8-C9 -178° | 0.37 |
| 4 | C1-O2-C3-O4 -1°; O2-C3-C5-C6 -2°; C5-C6-C7-C8 128°; C6-C7-C8-C9 -173° | 1.10 |
| 5 | C1-O2-C3-O4 0°; O2-C3-C5-C6 -1°; C5-C6-C7-C8 -115°; C6-C7-C8-C9 88° | 1.72 |

### COC(=O)/C=C\CC(C)=O

| conformer | shape | energy above the lowest (kJ/mol) |
| --- | --- | --- |
| 1 | C1-O2-C3-O4 0°; O2-C3-C5-C6 -178°; C5-C6-C7-C8 178°; C6-C7-C8-C9 -175° | 0.00 |
| 2 | C1-O2-C3-O4 0°; O2-C3-C5-C6 -171°; C5-C6-C7-C8 -105°; C6-C7-C8-C9 87° | 2.07 |
| 3 | C1-O2-C3-O4 0°; O2-C3-C5-C6 169°; C5-C6-C7-C8 105°; C6-C7-C8-C9 -92° | 2.13 |
| 4 | C1-O2-C3-O4 0°; O2-C3-C5-C6 -1°; C5-C6-C7-C8 -178°; C6-C7-C8-C9 180° | 8.50 |